Bond dissociation enthalpy by substituent, calculated (gas phase, 298.15 K, ±2 kJ/mol):

substituent	molecule	product	bond dissociation enthalpy (kJ/mol)
nitro	O=[N+]([O-])CCC[N+](=O)[O-]	O=[N+]([O-])[CH]CC[N+](=O)[O-] + [H]	399
benzyl	O=[N+]([O-])CCCCc1ccccc1	O=[N+]([O-])[CH]CCCc1ccccc1 + [H]	403
ethyl	CCCCC[N+](=O)[O-]	CCCC[CH][N+](=O)[O-] + [H]	403
methyl	CCCC[N+](=O)[O-]	CCC[CH][N+](=O)[O-] + [H]	404
methoxycarbonyl	COC(=O)CCC[N+](=O)[O-]	COC(=O)CC[CH][N+](=O)[O-] + [H]	405
H	CCC[N+](=O)[O-]	CC[CH][N+](=O)[O-] + [H]	405
hydroxy	O=[N+]([O-])CCCO	O=[N+]([O-])[CH]CCO + [H]	405
phenyl	O=[N+]([O-])CCCc1ccccc1	O=[N+]([O-])[CH]CCc1ccccc1 + [H]	406
ethynyl	C#CCCC[N+](=O)[O-]	C#CCC[CH][N+](=O)[O-] + [H]	406
fluoromethyl	O=[N+]([O-])CCCCF	O=[N+]([O-])[CH]CCCF + [H]	407
acetyl	CC(=O)CCC[N+](=O)[O-]	CC(=O)CC[CH][N+](=O)[O-] + [H]	409
azidocarbonyl	[N-]=[N+]=NC(=O)CCC[N+](=O)[O-]	[N-]=[N+]=NC(=O)CC[CH][N+](=O)[O-] + [H]	410

substituent	molecule	product	bond dissociation enthalpy (kJ/mol)
H	CC(=O)Nc1cccc(Br)c1	C[C]=O + [NH]c1cccc(Br)c1	349
methyl	CCC(=O)Nc1cccc(Br)c1	CC[C]=O + [NH]c1cccc(Br)c1	350
ethyl	CCCC(=O)Nc1cccc(Br)c1	CCC[C]=O + [NH]c1cccc(Br)c1	351
bromo	O=C(CBr)Nc1cccc(Br)c1	O=[C]CBr + [NH]c1cccc(Br)c1	354
hydroxymethyl	O=C(CCO)Nc1cccc(Br)c1	O=[C]CCO + [NH]c1cccc(Br)c1	356
chloro	O=C(CCl)Nc1cccc(Br)c1	O=[C]CCl + [NH]c1cccc(Br)c1	359
amino	NCC(=O)Nc1cccc(Br)c1	NC[C]=O + [NH]c1cccc(Br)c1	359
phenyl	O=C(Cc1ccccc1)Nc1cccc(Br)c1	O=[C]Cc1ccccc1 + [NH]c1cccc(Br)c1	360
dimethylamino	CN(C)CC(=O)Nc1cccc(Br)c1	CN(C)C[C]=O + [NH]c1cccc(Br)c1	361
formyl	O=CCC(=O)Nc1cccc(Br)c1	O=[C]CC=O + [NH]c1cccc(Br)c1	363
carbamoyl	NC(=O)CC(=O)Nc1cccc(Br)c1	NC(=O)C[C]=O + [NH]c1cccc(Br)c1	365
acetamido	CC(=O)NCC(=O)Nc1cccc(Br)c1	CC(=O)NC[C]=O + [NH]c1cccc(Br)c1	369

substituent	molecule	product	bond dissociation enthalpy (kJ/mol)
2-thienyl	CN(C)CC(O)(C#N)c1cccs1	CN(C)C[C](O)c1cccs1 + [C]#N	404
4-chlorophenyl	CN(C)CC(O)(C#N)c1ccc(Cl)cc1	CN(C)C[C](O)c1ccc(Cl)cc1 + [C]#N	412
4-fluorophenyl	CN(C)CC(O)(C#N)c1ccc(F)cc1	CN(C)C[C](O)c1ccc(F)cc1 + [C]#N	416
4-methoxyphenyl	COc1ccc(C(O)(C#N)CN(C)C)cc1	COc1ccc([C](O)CN(C)C)cc1 + [C]#N	420
4-aminophenyl	CN(C)CC(O)(C#N)c1ccc(N)cc1	CN(C)C[C](O)c1ccc(N)cc1 + [C]#N	420
chloromethyl	CN(C)CC(O)(C#N)CCl	CN(C)C[C](O)CCl + [C]#N	446
methylthio	CSC(O)(C#N)CN(C)C	CS[C](O)CN(C)C + [C]#N	448
methoxymethyl	COCC(O)(C#N)CN(C)C	COC[C](O)CN(C)C + [C]#N	463
H	CN(C)CC(O)C#N	CN(C)C[CH]O + [C]#N	467